Reaction energies (computed, gas phase, 298.15 K, machine-learned potential, ±0.8 kcal/mol)

reaction,type,ΔH (kcal/mol)
NCC1C=C1c1ccc(Cl)cc1 + Cl (hydrogen chloride) = NCC1C(Cl)C1c1ccc(Cl)cc1,addition of hydrogen chloride to the C=C bond,-32.9
NCC1C=C1c1ccc(Cl)cc1 + O[N+](=O)[O-] (nitric acid) = NCC1C=C1c1ccc(Cl)cc1[N+](=O)[O-] + O (water),nitration of the aromatic ring with nitric acid,-26.3